Calculated positions (bohr), relaxed molecules. Atoms in the order of the SMILES, hydrogens last

atom x y z
C1 3.156 6.337 -0.560
C2 2.369 5.022 1.123
C3 1.357 3.365 3.087
C4 0.402 0.908 2.046
C5 -0.283 -1.290 3.281
C6 -1.133 -3.013 1.425
C7 -0.938 -1.814 -0.888
C8 -1.477 -2.536 -3.506
N9 -2.379 -4.918 -3.871
O10 -1.169 -1.045 -5.242
N11 -0.009 0.556 -0.457
H12 3.869 7.513 -2.022
H13 2.819 2.991 4.490
H14 -0.169 4.352 4.066
H15 -0.184 -1.602 5.290
H16 -1.821 -4.901 1.754
H17 -2.244 -6.214 -2.498
H18 -2.512 -5.514 -5.665
H19 0.343 1.804 -1.850

SMILES: C#CCc1ccc(C(N)=O)[nH]1

atom x y z
C1 0.503 6.298 0.262
C2 0.457 4.052 0.626
C3 0.405 1.331 1.080
C4 -0.363 -0.215 -1.194
C5 -0.936 0.834 -3.428
C6 -0.498 -2.962 -0.987
C7 -0.021 -4.481 0.996
C8 0.767 -3.712 3.460
N9 1.410 -3.199 5.490
H10 0.556 8.281 -0.031
H11 -0.879 0.940 2.646
H12 2.267 0.726 1.729
H13 -0.872 2.854 -3.698
H14 -1.480 -0.336 -5.012
H15 -1.074 -3.909 -2.707
H16 -0.236 -6.499 0.768

SMILES: C#CCC(=C)/C=C\C#N